Reaction enthalpies from bond strengths, calculated (gas phase, 298.15 K, bond dissociation enthalpies in kJ/mol, from a machine-learned potential, ±2 kJ/mol):

N#CC(N)CN + OO (hydrogen peroxide) -> N#CC(O)CN + NO (hydroxylamine)
Broken: C-N in N#CC(N)CN 333.0, O-O in OO (hydrogen peroxide) 209.5
Formed: C-O in N#CC(O)CN 367.2, N-O in NO (hydroxylamine) 265.9
ΔH = 542.5 - 633.1 = -90.6 kJ/mol

COCC(=O)OOC + F (hydrogen fluoride) -> COCC(=O)F + COO (methyl hydroperoxide)
Broken: C-O in COCC(=O)OOC 318.0, F-H in F (hydrogen fluoride) 570.3
Formed: C-F in COCC(=O)F 503.7, O-H in COO (methyl hydroperoxide) 357.1
ΔH = 888.3 - 860.8 = 27.5 kJ/mol

CC(Br)CC(N)=O + BrBr (bromine) -> NC(=O)CBr + CC(Br)Br
Broken: C-C in CC(Br)CC(N)=O 359.0, Br-Br in BrBr (bromine) 192.5
Formed: C-Br in NC(=O)CBr 277.2, C-Br in CC(Br)Br 275.4
ΔH = 551.5 - 552.6 = -1.1 kJ/mol